Reaction thermochemistry (calculated, isolated molecules, 298.15 K, ±0.7 kcal/mol):

reaction	type	reaction enthalpy (kcal/mol)
CSc1cnc(C)cn1 + O[N+](=O)[O-] → CSc1ncc(C)nc1[N+](=O)[O-] + O	nitration of the aromatic ring with nitric acid	-25.3
CSc1cnc(C)cn1 + ClCl → Cc1cnc(SCCl)cn1 + Cl	chlorination of a saturated carbon	-25.8
CSc1cnc(CN)cn1 + C → CN + CSc1cnc(C)cn1	exchange of groups with methane	4.2
CSc1cnc(CN)cn1 + O[N+](=O)[O-] → CSc1ncc(CN)nc1[N+](=O)[O-] + O	nitration of the aromatic ring with nitric acid	-25.2
CSc1cnc(CO)cn1 + ClCl → CSc1cnc(C(O)Cl)cn1 + Cl	chlorination of a saturated carbon	-33.4
CSc1cnc(CO)cn1 + OO → CS(=O)c1cnc(CO)cn1 + O	oxidation of the sulfur atom with hydrogen peroxide	-47.7